Distorted molecules: calculated forces (hartree/bohr, ±0.00018) and positions (bohr); atoms in the order of the SMILES, hydrogens last

**CC(=O)CC/C=C\[N+](=O)[O-]**

Energy above the relaxed shape: 0.0118 hartree

atom Fx Fy Fz x y z
C1 0.0006 -0.0063 0.0531 2.911 4.853 0.321
C2 -0.0241 0.0116 -0.0431 0.531 3.309 0.153
O3 0.0198 -0.0090 0.0237 -1.148 3.958 -1.350
C4 0.0166 0.0263 0.0345 0.264 0.925 1.674
C5 -0.0206 -0.0036 0.0127 -2.118 -0.517 1.221
C6 -0.0076 -0.0216 -0.0145 -2.210 -1.497 -1.413
C7 -0.0183 0.0467 -0.0032 -1.315 -3.713 -2.365
N8 0.0266 -0.0391 0.0442 0.044 -5.488 -0.999
O9 -0.0035 0.0160 -0.0035 0.246 -7.647 -1.882
O10 -0.0083 0.0022 -0.0203 0.942 -4.922 1.114
H11 0.0036 -0.0062 -0.0034 4.585 3.733 -0.006
H12 -0.0012 -0.0049 -0.0264 3.095 5.482 2.381
H13 -0.0048 0.0117 -0.0112 2.904 6.465 -0.868
H14 0.0083 -0.0067 -0.0010 1.904 -0.230 1.337
H15 -0.0032 -0.0101 -0.0203 0.436 1.554 3.722
H16 0.0100 -0.0106 -0.0052 -3.745 0.780 1.544
H17 0.0022 0.0097 -0.0099 -2.250 -2.085 2.609
H18 0.0064 -0.0029 0.0027 -3.299 -0.373 -2.757
H19 -0.0024 -0.0031 -0.0090 -1.592 -4.256 -4.280

**O=C/C=C(/O)COC(F)(F)F**

Energy above the relaxed shape: 0.2305 hartree

atom Fx Fy Fz x y z
O1 -0.0077 -0.2017 -0.3677 1.025 3.838 -3.050
C2 0.0042 0.1699 0.3966 1.069 4.885 -1.367
C3 0.0311 0.1280 0.0137 0.406 3.605 1.300
C4 0.0699 0.1435 -0.4334 0.008 1.233 1.959
O5 -0.0957 -0.1695 0.4050 -0.507 0.660 3.879
C6 0.1011 -0.0160 -0.0560 -0.246 -0.495 -0.316
O7 -0.0010 -0.0022 0.0239 -0.390 -2.987 0.605
C8 -0.0677 -0.0466 0.1109 -0.472 -4.821 -1.111
F9 -0.0179 0.0052 -0.0524 -2.344 -4.531 -2.580
F10 0.0419 0.0439 -0.0397 -1.462 -7.056 0.504
F11 0.0313 -0.0169 -0.0263 1.614 -5.323 -2.112
H12 -0.0060 -0.0052 -0.0032 1.732 6.902 -1.086
H13 -0.0046 -0.0414 -0.0426 0.526 5.143 3.019
H14 -0.0093 -0.0051 0.0202 -0.457 -1.174 3.927
H15 -0.0165 0.0122 0.0177 -1.408 -0.232 -1.999
H16 -0.0532 0.0019 0.0331 1.879 -0.396 -1.471